# Isomers (calculated, gas phase, 298.15 K)

## C17H15BrN2O (±0.3 kcal/mol)

isomer                                                      enthalpy above the lowest of these (kcal/mol)
O[C@@H](c1cc(Br)ccn1)[C@@H]1C[C@@H]1C#C[C@@H]1Cc2c[nH]cc21  0.0
O[C@@H](c1cc(Br)ccn1)[C@@H]1C[C@@H]1C#C[C@H]1Cc2c[nH]cc21   0.2
O[C@@H](c1cc(Br)ccn1)[C@@H]1C[C@H]1C#C[C@H]1Cc2c[nH]cc21    1.7
O[C@@H](c1cc(Br)ccn1)[C@H]1C[C@@H]1C#C[C@@H]1Cc2c[nH]cc21   1.7

## C8H10N2O (±0.5 kcal/mol)

isomer                       enthalpy above the lowest of these (kcal/mol)
CCc1cc(C(N)=O)ccn1           0.0
C[C@@H](CC=O)c1cnccn1        26.1
N#C[C@@H](CN)Cc1ccco1        34.8
C[C@@H](N=O)c1ccc(N)cc1      60.8
C#CC[C@@](N)(C#N)C[C@H]1CO1  88.7

## C10H14O4 (±0.2 kcal/mol)

isomer                                 enthalpy above the lowest of these (kcal/mol)
CC(=O)O[C@@H]1CCC(=O)[C@H](C(C)=O)C1   0.0
CC(=O)O[C@@H]1CCC(=O)[C@@H](C(C)=O)C1  0.8

## C12H12O4 (±0.7 kcal/mol)

isomer                                 enthalpy above the lowest of these (kcal/mol)
O=C(O)C[C@@H]1C(=O)OC[C@@H]1c1ccccc1   0.0
CC(=O)O[C@@H]1C[C@H](c2ccccc2)OC1=O    10.8
COC(=O)c1cccc(/C=C/CC(=O)O)c1          14.0
Cc1ccc(CC(=O)OC(=O)CC=O)cc1            19.2
CC(=O)O/C=C/C(=O)COc1ccccc1            42.4
O=C(/C=C/[C@@H](O)Oc1ccccc1)[C@H]1CO1  76.2

## C6H12N4O2Si (±0.6 kcal/mol)

isomer                          enthalpy above the lowest of these (kcal/mol)
Cn1nnc(C(=O)O[Si](C)(C)C)n1     0.0
COc1nnn(C(=O)[Si](C)(C)C)n1     48.9
C[Si](C)(CC=O)[C@@H](N)c1nnon1  73.7

## C13H24 (±0.2 kcal/mol)

isomer                       enthalpy above the lowest of these (kcal/mol)
CC(C)[C@]12CCCC[C@H]1CCCC2   0.0
CC(C)[C@]12CCCC[C@@H]1CCCC2  4.1